## Enthalpies of homolysis (computed, isolated molecules, 298.15 K, from a machine-learned potential, ±2 kJ/mol)

### CS(=O)(=O)c1nc(F)cs1

bond: radicals formed | enthalpy of homolysis (kJ/mol)
C-S: [CH3] + O=[S](=O)c1nc(F)cs1 | 318.2
C-S: C[S](=O)=O + Fc1cs[c]n1 | 322.3
C-H: [CH2]S(=O)(=O)c1nc(F)cs1 + [H] | 440.8
C-H: CS(=O)(=O)c1nc(F)[c]s1 + [H] | 506.2
C-F: CS(=O)(=O)c1n[c]cs1 + [F] | 526.6

### CC(=O)C1(S)CC1

C-S: CC(=O)[C]1CC1 + [SH] | 335.3
S-H: CC(=O)C1([S])CC1 + [H] | 346.1
C-C: [CH3] + O=[C]C1(S)CC1 | 360.3
C-C: C[C]=O + S[C]1CC1 | 364.6
C-H: [CH2]C(=O)C1(S)CC1 + [H] | 401.7
C-H: CC(=O)C1(S)[CH]C1 + [H] | 458.7

### C=C(C)C1CCCC1=O

C-H: C=C(C)[C]1CCCC1=O + [H] | 332.0
C-H: [CH2]C(=C)C1CCCC1=O + [H] | 374.3
C-C: C=[C]C + O=C1[CH]CCC1 | 374.5
C-H: C=C(C)C1CC[CH]C1=O + [H] | 382.3
C-H: C=C(C)C1[CH]CCC1=O + [H] | 411.5
C-H: C=C(C)C1C[CH]CC1=O + [H] | 412.6
C-C: C=[C]C1CCCC1=O + [CH3] | 413.1
C-H: [CH]=C(C)C1CCCC1=O + [H] | 465.9